# Interaction energies, computed (isolated molecules, molecules kept rigid in the shapes that they have in contact, zero with the same shapes far apart, machine-learned potential, ±0.1 kcal/mol)

## C#N and C1=CCC=C1, C···C

distance (Å): interaction energy (kcal/mol)
- 3.02: -2.2
- 3.22: -3.8
- 3.42: -4.2
- 3.62: -4.0
- 3.82: -3.6
- 4.12: -2.8
- 4.42: -2.2
- 4.92: -1.4
- 5.42: -0.9
- 6.42: -0.4
- 7.42: -0.2
- 9.42: -0.1

## C=C/C=N/Cl and C=C, Cl···C

- 3.45: -1.4
- 3.65: -2.2
- 3.85: -2.4
- 4.05: -2.3
- 4.25: -2.0
- 4.55: -1.6
- 4.85: -1.2
- 5.35: -0.8
- 5.85: -0.5
- 6.85: -0.2
- 7.85: -0.1
- 9.85: 0.0

## CSCP and Cl, S···H

- 1.84: -2.5
- 2.04: -5.7
- 2.24: -6.4
- 2.44: -6.0
- 2.64: -5.1
- 2.94: -3.8
- 3.24: -2.7
- 3.74: -1.5
- 4.24: -0.9
- 5.24: -0.3
- 6.24: -0.1
- 8.24: 0.0

## OCC(Cl)Cl and Nc1ccccc1, Cl···C

- 3.06: -4.3
- 3.26: -7.6
- 3.46: -8.3
- 3.66: -7.9
- 3.86: -6.9
- 4.16: -5.3
- 4.46: -3.9
- 4.96: -2.4
- 5.46: -1.4
- 6.46: -0.6
- 7.46: -0.3
- 9.46: -0.1